Isomers of C12H11F3O3 (computed, isolated molecules, 298.15 K, ±0.8 kcal/mol):

isomer: relative enthalpy (kcal/mol)
- O=C1OC[C@H](OC(F)(F)F)[C@H]1Cc1ccccc1: 0.0
- Cc1ccc([C@H]2C(=O)OC[C@@H]2OC(F)(F)F)cc1: 0.4
- O=C1OC[C@H](c2ccc(C(F)(F)F)cc2)[C@H]1CO: 0.9